Computed bond strengths (isolated molecules, 298.15 K, machine-learned potential, ±0.02 eV):

**CC(=O)c1cccc2ccc(F)cc12**

bond: radicals formed, bond dissociation enthalpy (eV)
C-C: [CH3] + O=[C]c1cccc2ccc(F)cc12, 3.579
C-C: C[C]=O + Fc1ccc2ccc[c]c2c1, 4.144
C-F: CC(=O)c1cccc2cc[c]cc12 + [F], 5.489
C-H: [CH2]C(=O)c1cccc2ccc(F)cc12 + [H], 4.160
C-H: CC(=O)c1[c]ccc2ccc(F)cc12 + [H], 4.805
C-H: CC(=O)c1c[c]cc2ccc(F)cc12 + [H], 4.915
C-H: CC(=O)c1cc[c]c2ccc(F)cc12 + [H], 4.904
C-H: CC(=O)c1cccc2[c]cc(F)cc12 + [H], 4.919
C-H: CC(=O)c1cccc2c[c]c(F)cc12 + [H], 4.995
C-H: CC(=O)c1cccc2ccc(F)[c]c12 + [H], 4.930

**CS(=O)(=O)c1c[nH]c(S(C)(=O)=O)n1**

C-S: [CH3] + CS(=O)(=O)c1nc([S](=O)=O)c[nH]1, 3.222
C-S: C[S](=O)=O + CS(=O)(=O)c1n[c]c[nH]1, 3.747
C-S: CS(=O)(=O)c1c[nH][c]n1 + C[S](=O)=O, 3.672
C-S: CS(=O)(=O)c1c[nH]c([S](=O)=O)n1 + [CH3], 3.270
C-H: [CH2]S(=O)(=O)c1c[nH]c(S(C)(=O)=O)n1 + [H], 4.548
C-H: CS(=O)(=O)c1[c][nH]c(S(C)(=O)=O)n1 + [H], 5.346
N-H: CS(=O)(=O)C1=C[N]C(S(C)(=O)=O)=N1 + [H], 4.561
C-H: [CH2]S(=O)(=O)c1nc(S(C)(=O)=O)c[nH]1 + [H], 4.550

**Oc1ccc(F)cn1**

C-O: [OH] + Fc1cc[c]nc1, 4.976
C-F: Oc1cc[c]cn1 + [F], 5.445
O-H: [O]c1ccc(F)cn1 + [H], 4.126
C-H: Oc1[c]cc(F)cn1 + [H], 4.978
C-H: Oc1c[c]c(F)cn1 + [H], 4.988
C-H: Oc1ccc(F)[c]n1 + [H], 4.759